Heats of reaction, computed (isolated molecules, 298.15 K, from a machine-learned potential, ±3 kJ/mol):

reaction,ΔH (kJ/mol)
C=CC(O)CC(S)(Cl)C=C + Cl ⇌ C=CC(O)CC(S)C=C + ClCl,110